A relaxed molecule, calculated positions (bohr). Atoms in the order of the SMILES, hydrogens last

NC\C=C/C=C/C=C/CN

24
NC\C=C/C=C/C=C/CN
N 6.794 1.259 6.136
C 4.286 2.179 5.406
C 4.465 3.475 2.902
C 3.115 2.953 0.817
C 1.185 1.029 0.550
C -0.085 0.637 -1.623
C -2.015 -1.277 -1.930
C -3.269 -1.679 -4.095
C -5.265 -3.648 -4.424
N -7.594 -2.472 -5.344
H 6.734 0.466 7.874
H 7.363 -0.102 4.920
H 3.702 3.555 6.829
H 2.841 0.702 5.366
H 5.877 4.956 2.807
H 3.487 4.068 -0.863
H 0.739 -0.148 2.165
H 0.341 1.806 -3.253
H -2.446 -2.437 -0.294
H -2.875 -0.510 -5.733
H -5.487 -4.693 -2.652
H -4.661 -5.001 -5.861
H -8.309 -1.313 -4.001
H -8.920 -3.801 -5.699

Double bonds: C3=C4, C5=C6, C7=C8

Angles: N1–C2–C3 109°, C2–C3–C4 127°, C3–C4–C5 127°, C4–C5–C6 123°, C5–C6–C7 124°, C6–C7–C8 124°, C7–C8–C9 124°, C8–C9–N10 110°